Calculated conformers (isolated molecules, atoms numbered as in the SMILES, hydrogens last, from a machine-learned potential, ±0.1 kcal/mol):

**CC#C/C=C\C(=O)Cc1ccco1**

conformer  shape                                                   energy above the lowest (kcal/mol)
1          C4-C5-C6-O7 174°; C5-C6-C8-C9 80°; C6-C8-C9-C10 18°     0.00
2          C4-C5-C6-O7 180°; C5-C6-C8-C9 76°; C6-C8-C9-C10 19°     0.06
3          C4-C5-C6-O7 -180°; C5-C6-C8-C9 76°; C6-C8-C9-C10 19°    0.14
4          C4-C5-C6-O7 -155°; C5-C6-C8-C9 64°; C6-C8-C9-C10 -122°  1.32
5          C4-C5-C6-O7 156°; C5-C6-C8-C9 -64°; C6-C8-C9-C10 124°   1.33

**C[S@@](=O)/C=C\C(=O)OCCO**

conformer  shape                                                                                                                        energy above the lowest (kcal/mol)
1          C1-S2-C4-C5 -93°; C4-C5-C6-O7 79°; C5-C6-O8-C9 178°; C6-O8-C9-C10 -75°; O8-C9-C10-O11 -58°; hydrogen bond O11-H···O3 1.96 Å  0.00
2          C1-S2-C4-C5 88°; C4-C5-C6-O7 -12°; C5-C6-O8-C9 180°; C6-O8-C9-C10 -180°; O8-C9-C10-O11 64°                                   0.71
3          C1-S2-C4-C5 87°; C4-C5-C6-O7 -11°; C5-C6-O8-C9 175°; C6-O8-C9-C10 73°; O8-C9-C10-O11 -93°; hydrogen bond O11-H···O7 1.95 Å   0.73
4          C1-S2-C4-C5 87°; C4-C5-C6-O7 -11°; C5-C6-O8-C9 -176°; C6-O8-C9-C10 -72°; O8-C9-C10-O11 95°; hydrogen bond O11-H···O7 1.93 Å  0.86
5          C1-S2-C4-C5 86°; C4-C5-C6-O7 -11°; C5-C6-O8-C9 180°; C6-O8-C9-C10 -88°; O8-C9-C10-O11 -63°                                   1.22